Conformers (calculated, gas phase, atoms numbered as in the SMILES, hydrogens last, machine-learned potential, ±0.1 kcal/mol):

CC(C)[C@H]1CCCC[C@H]([C@@H](C)Br)CC1:

conformer: shape, ΔE (kcal/mol)
1: C1-C2-C4-C5 178°; C8-C9-C10-C11 175°, 0.00
2: C1-C2-C4-C5 177°; C8-C9-C10-C11 66°, 0.79
3: C1-C2-C4-C5 67°; C8-C9-C10-C11 -58°, 0.92
4: C1-C2-C4-C5 -62°; C8-C9-C10-C11 174°, 2.09
5: C1-C2-C4-C5 -66°; C8-C9-C10-C11 175°, 2.21

CC(C)[C@H]1CCCC[C@@H]([C@H](C)Br)CC1:

1: C1-C2-C4-C5 -59°; C8-C9-C10-C11 -176°, 0.00
2: C1-C2-C4-C5 -58°; C8-C9-C10-C11 56°, 0.03
3: C1-C2-C4-C5 167°; C8-C9-C10-C11 -176°, 0.27
4: C1-C2-C4-C5 73°; C8-C9-C10-C11 -54°, 0.51
5: C1-C2-C4-C5 -169°; C8-C9-C10-C11 -171°, 0.63

CC(C)[C@H]1CCCC[C@@H]([C@@H](C)Br)CC1:

1: C1-C2-C4-C5 62°; C8-C9-C10-C11 70°, 0.00
2: C1-C2-C4-C5 -59°; C8-C9-C10-C11 -61°, 0.26
3: C1-C2-C4-C5 -71°; C8-C9-C10-C11 73°, 0.29
4: C1-C2-C4-C5 66°; C8-C9-C10-C11 73°, 0.33
5: C1-C2-C4-C5 45°; C8-C9-C10-C11 75°, 0.36